Reaction enthalpies from bond strengths (calculated, isolated molecules, 298.15 K, bond dissociation enthalpies in kcal/mol, ±0.5 kcal/mol)

COC(=O)C(=O)B(O)O + hydrogen sulfide (S) → O=C(S)B(O)O + methyl formate (COC=O): ΔH -4.4 kcal/mol
  broken: C-C in COC(=O)C(=O)B(O)O 76.4, S-H in hydrogen sulfide (S) 90.9
  formed: C-S in O=C(S)B(O)O 72.3, C-H in methyl formate (COC=O) 99.4